Enthalpies of isomers of C13H19N, computed (isolated molecules, 298.15 K, ±3 kJ/mol)

isomer	relative enthalpy (kJ/mol)
C[C@@H](c1ccccc1)[C@H]1CCCNC1	0.0
CC(C)c1cccc(/C=C/CCN)c1	35.9
C=CCNc1cccc(C(C)(C)C)c1	55.0